Electron affinities of radicals (computed, gas phase, 298.15 K, machine-learned potential, ±3 kJ/mol):

{"radical": "[NH]CC(CCF)c1ccc(C(F)(F)F)cc1", "anion": "[NH-]CC(CCF)c1ccc(C(F)(F)F)cc1", "electron_affinity_kj_per_mol": 145}
{"radical": "[CH2]C(=O)OCCC(C)C1CC1", "anion": "[CH2-]C(=O)OCCC(C)C1CC1", "electron_affinity_kj_per_mol": 178}
{"radical": "COC(=O)[CH]C(O)(OC)OC", "anion": "COC(=O)[CH-]C(O)(OC)OC", "electron_affinity_kj_per_mol": 236}
{"radical": "COC(=O)CC([O])(OC)OC", "anion": "COC(=O)CC([O-])(OC)OC", "electron_affinity_kj_per_mol": 317}
{"radical": "[C]#CCC1CCC(C(=O)OC)C1=O", "anion": "[C-]#CCC1CCC(C(=O)OC)C1=O", "electron_affinity_kj_per_mol": 319}
{"radical": "C#CC[C]1CCC(C(=O)OC)C1=O", "anion": "C#CC[C-]1CCC(C(=O)OC)C1=O", "electron_affinity_kj_per_mol": 204}
{"radical": "C#CCC1CC[C](C(=O)OC)C1=O", "anion": "C#CCC1CC[C-](C(=O)OC)C1=O", "electron_affinity_kj_per_mol": 267}
{"radical": "[S]c1ccc(Br)o1", "anion": "[S-]c1ccc(Br)o1", "electron_affinity_kj_per_mol": 230}
{"radical": "[CH2]C(=O)Nc1c[nH]c(S)c1[Si](C)(C)CS", "anion": "[CH2-]C(=O)Nc1c[nH]c(S)c1[Si](C)(C)CS", "electron_affinity_kj_per_mol": 194}
{"radical": "CC(=O)[N]c1c[nH]c(S)c1[Si](C)(C)CS", "anion": "CC(=O)[N-]c1c[nH]c(S)c1[Si](C)(C)CS", "electron_affinity_kj_per_mol": 258}
{"radical": "CC(=O)NC1=C[N]C(S)=C1[Si](C)(C)CS", "anion": "CC(=O)Nc1c[n-]c(S)c1[Si](C)(C)CS", "electron_affinity_kj_per_mol": 244}
{"radical": "CC(=O)Nc1c[nH]c([S])c1[Si](C)(C)CS", "anion": "CC(=O)Nc1c[nH]c([S-])c1[Si](C)(C)CS", "electron_affinity_kj_per_mol": 235}
{"radical": "CC(=O)Nc1c[nH]c(S)c1[Si](C)(C)C[S]", "anion": "CC(=O)Nc1c[nH]c(S)c1[Si](C)(C)C[S-]", "electron_affinity_kj_per_mol": 264}
{"radical": "C=Cc1ccnc([NH])n1", "anion": "C=Cc1ccnc([NH-])n1", "electron_affinity_kj_per_mol": 238}
{"radical": "N#CC(N)(CN)CB([O])O", "anion": "N#CC(N)(CN)CB([O-])O", "electron_affinity_kj_per_mol": 363}
{"radical": "CCOC1=C[N]C(C)=C1", "anion": "CCOc1c[n-]c(C)c1", "electron_affinity_kj_per_mol": 167}
{"radical": "C[C](C(=O)S)C(=O)Nc1c(S(=O)(=O)NC=NO)noc1C(C)C", "anion": "C[C-](C(=O)S)C(=O)Nc1c(S(=O)(=O)NC=NO)noc1C(C)C", "electron_affinity_kj_per_mol": 342}
{"radical": "CC(C(=O)[S])C(=O)Nc1c(S(=O)(=O)NC=NO)noc1C(C)C", "anion": "CC(C(=O)[S-])C(=O)Nc1c(S(=O)(=O)NC=NO)noc1C(C)C", "electron_affinity_kj_per_mol": 378}
{"radical": "CC(C(=O)S)C(=O)[N]c1c(S(=O)(=O)NC=NO)noc1C(C)C", "anion": "CC(C(=O)S)C(=O)[N-]c1c(S(=O)(=O)NC=NO)noc1C(C)C", "electron_affinity_kj_per_mol": 373}
{"radical": "CC(C(=O)S)C(=O)Nc1c(S(=O)(=O)[N]C=NO)noc1C(C)C", "anion": "CC(C(=O)S)C(=O)Nc1c(S(=O)(=O)[N-]C=NO)noc1C(C)C", "electron_affinity_kj_per_mol": 369}
{"radical": "CC(C(=O)S)C(=O)Nc1c(S(=O)(=O)NC=N[O])noc1C(C)C", "anion": "CC(C(=O)S)C(=O)Nc1c(S(=O)(=O)NC=N[O-])noc1C(C)C", "electron_affinity_kj_per_mol": 267}